## Conformers, calculated (isolated molecules, atoms numbered as in the SMILES, hydrogens last, machine-learned potential, ±0.4 kJ/mol)

### O/C(=C\c1cccs1)Cc1ccc(Cl)cc1

{"conformer": "1", "shape": "H17-O1-C2-C3 6°; C2-C3-C4-C5 42°; O1-C2-C9-C10 -178°; C2-C9-C10-C11 88°", "relative_energy_kj_per_mol": 0.00}
{"conformer": "2", "shape": "H17-O1-C2-C3 -9°; C2-C3-C4-C5 155°; O1-C2-C9-C10 178°; C2-C9-C10-C11 92°", "relative_energy_kj_per_mol": 1.31}
{"conformer": "3", "shape": "H17-O1-C2-C3 5°; C2-C3-C4-C5 40°; O1-C2-C9-C10 -66°; C2-C9-C10-C11 99°", "relative_energy_kj_per_mol": 1.75}
{"conformer": "4", "shape": "H17-O1-C2-C3 4°; C2-C3-C4-C5 42°; O1-C2-C9-C10 -68°; C2-C9-C10-C11 84°", "relative_energy_kj_per_mol": 1.81}
{"conformer": "5", "shape": "H17-O1-C2-C3 6°; C2-C3-C4-C5 43°; O1-C2-C9-C10 67°; C2-C9-C10-C11 -97°", "relative_energy_kj_per_mol": 2.01}

### OC[C@@H](NO)[C@@H]1[C@@H](Cl)[C@@H]2CCc3ncc(Cl)cc3C[C@@H]21

{"conformer": "1", "shape": "H21-O1-C2-C3 -53°; O1-C2-C3-N4 78°; C2-C3-N4-O5 -48°; C3-N4-O5-H26 -126°; C2-C3-C6-C7 -180°; hydrogen bond O1-H···O5 2.04 Å", "relative_energy_kj_per_mol": 0.00}
{"conformer": "2", "shape": "H21-O1-C2-C3 -170°; O1-C2-C3-N4 66°; C2-C3-N4-O5 -161°; C3-N4-O5-H26 -114°; C2-C3-C6-C7 178°", "relative_energy_kj_per_mol": 1.83}
{"conformer": "3", "shape": "H21-O1-C2-C3 51°; O1-C2-C3-N4 -82°; C2-C3-N4-O5 62°; C3-N4-O5-H26 -136°; C2-C3-C6-C7 173°; hydrogen bond O1-H···O5 2.05 Å", "relative_energy_kj_per_mol": 6.88}
{"conformer": "4", "shape": "H21-O1-C2-C3 -44°; O1-C2-C3-N4 60°; C2-C3-N4-O5 80°; C3-N4-O5-H26 -130°; C2-C3-C6-C7 57°", "relative_energy_kj_per_mol": 7.77}
{"conformer": "5", "shape": "H21-O1-C2-C3 -48°; O1-C2-C3-N4 61°; C2-C3-N4-O5 -162°; C3-N4-O5-H26 124°; C2-C3-C6-C7 -170°", "relative_energy_kj_per_mol": 8.66}